## Calculated bonds broken and formed (gas phase, 298.15 K, bond dissociation enthalpies in kJ/mol, ±2 kJ/mol)

C#CCNC(=O)NC[N+](=O)[O-] + chloromethane, CCl -> CNC(=O)NC[N+](=O)[O-] + chloromethylacetylene, C#CCCl: ΔH 6 kJ/mol
  broken: N-C in C#CCNC(=O)NC[N+](=O)[O-] 333, C-Cl in chloromethane, CCl 350
  formed: N-C in CNC(=O)NC[N+](=O)[O-] 386, C-Cl in chloromethylacetylene, C#CCCl 291

C=CCNC(=O)NCC(=O)O + ammonia, N -> C=CCNC(=O)NCN + formic acid, O=CO: ΔH 50 kJ/mol
  broken: C-C in C=CCNC(=O)NCC(=O)O 364, N-H in ammonia, N 449
  formed: C-N in C=CCNC(=O)NCN 351, C-H in formic acid, O=CO 412

C=CCNC(=O)NCC(=O)OC + hydrogen, [H][H] -> methane, C + C=CCNC(=O)NCC(=O)O: ΔH -94 kJ/mol
  broken: C-O in C=CCNC(=O)NCC(=O)OC 372, H-H in hydrogen, [H][H] 435
  formed: C-H in methane, C 438, O-H in C=CCNC(=O)NCC(=O)O 463

C=CCNC(=O)NCC(F)(F)F + hydrogen peroxide, OO -> O=C(O)NCC(F)(F)F + C=CCNO: ΔH -114 kJ/mol
  broken: C-N in C=CCNC(=O)NCC(F)(F)F 401, O-O in hydrogen peroxide, OO 210
  formed: C-O in O=C(O)NCC(F)(F)F 461, N-O in C=CCNO 264